## Conformers, computed (isolated molecules, atoms numbered as in the SMILES, hydrogens last, ±0.1 kcal/mol)

### C[Si](C)(CNO)n1cc2c(n1)CCCN2

conformer: shape, relative energy (kcal/mol)
1: C1-Si2-C4-N5 -50°; Si2-C4-N5-O6 -170°; C4-N5-O6-H25 -125°; C1-Si2-N7-C8 -107°, 0.00
2: C1-Si2-C4-N5 164°; Si2-C4-N5-O6 -177°; C4-N5-O6-H25 -127°; C1-Si2-N7-C8 93°, 0.47
3: C1-Si2-C4-N5 -76°; Si2-C4-N5-O6 50°; C4-N5-O6-H25 126°; C1-Si2-N7-C8 -28°, 1.11
4: C1-Si2-C4-N5 -51°; Si2-C4-N5-O6 171°; C4-N5-O6-H25 124°; C1-Si2-N7-C8 99°, 1.71
5: C1-Si2-C4-N5 -73°; Si2-C4-N5-O6 -177°; C4-N5-O6-H25 -126°; C1-Si2-N7-C8 -1°, 2.05

### C[Si](C)(CNS(=O)(=O)c1ccccc1)c1cncs1

1: C1-Si2-C4-N5 -63°; Si2-C4-N5-S6 176°; C4-N5-S6-O7 -52°; N5-S6-C9-C10 83°; C1-Si2-C15-C16 15°, 0.00
2: C1-Si2-C4-N5 31°; Si2-C4-N5-S6 68°; C4-N5-S6-O7 171°; N5-S6-C9-C10 -103°; C1-Si2-C15-C16 -20°, 0.64
3: C1-Si2-C4-N5 52°; Si2-C4-N5-S6 151°; C4-N5-S6-O7 166°; N5-S6-C9-C10 -65°; C1-Si2-C15-C16 -10°, 0.67
4: C1-Si2-C4-N5 -52°; Si2-C4-N5-S6 -164°; C4-N5-S6-O7 53°; N5-S6-C9-C10 92°; C1-Si2-C15-C16 -109°, 1.24
5: C1-Si2-C4-N5 65°; Si2-C4-N5-S6 -177°; C4-N5-S6-O7 -32°; N5-S6-C9-C10 -106°; C1-Si2-C15-C16 -11°, 1.44

### C[Si](C)(CNc1ccccn1)[C@@H]1CCCCN1

1: C1-Si2-C4-N5 173°; Si2-C4-N5-C6 95°; C4-N5-C6-C7 -172°; C1-Si2-C12-C13 -162°; Si2 on C12 equatorial; hydrogen bond N17-H···N11 2.22 Å, 0.00
2: C1-Si2-C4-N5 83°; Si2-C4-N5-C6 -86°; C4-N5-C6-C7 166°; C1-Si2-C12-C13 -32°; Si2 on C12 equatorial; hydrogen bond N5-H···N17 2.25 Å, 0.13
3: C1-Si2-C4-N5 -106°; Si2-C4-N5-C6 71°; C4-N5-C6-C7 -164°; C1-Si2-C12-C13 -55°; Si2 on C12 equatorial, 0.31
4: C1-Si2-C4-N5 147°; Si2-C4-N5-C6 71°; C4-N5-C6-C7 30°; C1-Si2-C12-C13 60°; Si2 on C12 equatorial, 1.37
5: C1-Si2-C4-N5 -10°; Si2-C4-N5-C6 -69°; C4-N5-C6-C7 -169°; C1-Si2-C12-C13 -56°; Si2 on C12 equatorial, 1.49

### C[Si](C)(CO)[C@@H]1CC[C@@H](NS(=O)(=O)c2cc(Br)[nH]n2)CN1

1: C1-Si2-C4-O5 -161°; Si2-C4-O5-H30 -173°; C1-Si2-C6-C7 -155°; C8-C9-N10-S11 -101°; C9-N10-S11-O12 -177°; Si2 on C6 equatorial; N10 on C9 equatorial, 0.00
2: C1-Si2-C4-O5 -61°; Si2-C4-O5-H30 58°; C1-Si2-C6-C7 -175°; C8-C9-N10-S11 -142°; C9-N10-S11-O12 -50°; Si2 on C6 equatorial; N10 on C9 equatorial; hydrogen bond N21-H···O5 2.29 Å, 0.36
3: C1-Si2-C4-O5 174°; Si2-C4-O5-H30 -29°; C1-Si2-C6-C7 -59°; C8-C9-N10-S11 -173°; C9-N10-S11-O12 171°; hydrogen bond O5-H···N21 1.99 Å, 3.88
4: C1-Si2-C4-O5 -178°; Si2-C4-O5-H30 42°; C1-Si2-C6-C7 -62°; C8-C9-N10-S11 -78°; C9-N10-S11-O12 -177°; hydrogen bond O5-H···N21 2.00 Å, 4.36
5: C1-Si2-C4-O5 77°; Si2-C4-O5-H30 -174°; C1-Si2-C6-C7 -35°; C8-C9-N10-S11 -178°; C9-N10-S11-O12 166°, 5.79

### C[Si](C)(CO)[C@@H]1CCc2cnnc(S(N)(=O)=O)c2C1

1: C1-Si2-C4-O5 -171°; Si2-C4-O5-H28 -180°; C1-Si2-C6-C7 -165°; N12-C13-S14-N15 -4°; C13-S14-N15-H35 62°, 0.00
2: C1-Si2-C4-O5 70°; Si2-C4-O5-H28 -174°; C1-Si2-C6-C7 -176°; N12-C13-S14-N15 -7°; C13-S14-N15-H35 -66°, 0.29
3: C1-Si2-C4-O5 60°; Si2-C4-O5-H28 180°; C1-Si2-C6-C7 54°; N12-C13-S14-N15 -7°; C13-S14-N15-H35 61°, 1.12
4: C1-Si2-C4-O5 65°; Si2-C4-O5-H28 61°; C1-Si2-C6-C7 57°; N12-C13-S14-N15 -4°; C13-S14-N15-H35 -64°, 1.97

### C[Si](C)(CO)[C@@H]1OCCC[C@@H]1C[C@]1(F)OCC[C@H]1B(O)O

1: C1-Si2-C4-O5 47°; Si2-C4-O5-H30 149°; C1-Si2-C6-O7 53°; C10-C11-C12-C13 79°; C11-C12-C13-F14 -57°; Si2 on C6 equatorial; C12 on C11 axial; hydrogen bond O5-H···O21 2.09 Å, 0.00
2: C1-Si2-C4-O5 -155°; Si2-C4-O5-H30 -176°; C1-Si2-C6-O7 -173°; C10-C11-C12-C13 108°; C11-C12-C13-F14 179°; Si2 on C6 equatorial; C12 on C11 axial, 4.11
3: C1-Si2-C4-O5 47°; Si2-C4-O5-H30 -57°; C1-Si2-C6-O7 -145°; C10-C11-C12-C13 157°; C11-C12-C13-F14 69°; Si2 on C6 axial; C12 on C11 equatorial, 6.87
4: C1-Si2-C4-O5 155°; Si2-C4-O5-H30 35°; C1-Si2-C6-O7 150°; C10-C11-C12-C13 177°; C11-C12-C13-F14 -171°; Si2 on C6 axial; C12 on C11 equatorial, 8.11
5: C1-Si2-C4-O5 -60°; Si2-C4-O5-H30 -64°; C1-Si2-C6-O7 -144°; C10-C11-C12-C13 159°; C11-C12-C13-F14 -180°; Si2 on C6 axial; C12 on C11 equatorial, 10.15